Bond strengths (calculated, gas phase, 298.15 K, ±3 kJ/mol)

CC[Si](C)(C)CC(=O)c1cc(C)cc(SC)c1:

bond  radicals formed                                                bond dissociation enthalpy (kJ/mol)
C-H   CC[Si](C)(C)CC(=O)c1[c]c(SC)cc(C)c1 + [H] (hydrogen atom)      476
C-H   CC[Si](C)(C)CC(=O)c1cc(C)[c]c(SC)c1 + [H] (hydrogen atom)      474
C-H   CC[Si](C)(C)CC(=O)c1[c]c(C)cc(SC)c1 + [H] (hydrogen atom)      467
C-C   CC[Si](C)(C)CC(=O)c1c[c]cc(SC)c1 + [CH3] (methyl radical)      433
C-H   [CH2][Si](C)(CC)CC(=O)c1cc(C)cc(SC)c1 + [H] (hydrogen atom)    424
C-H   [CH2]C[Si](C)(C)CC(=O)c1cc(C)cc(SC)c1 + [H] (hydrogen atom)    412
C-C   CC[Si](C)(C)C[C]=O + CSc1c[c]cc(C)c1                           410
C-H   C[CH][Si](C)(C)CC(=O)c1cc(C)cc(SC)c1 + [H] (hydrogen atom)     405
C-H   CC[Si](C)(C)[CH]C(=O)c1cc(C)cc(SC)c1 + [H] (hydrogen atom)     399
C-H   [CH2]Sc1cc(C)cc(C(=O)C[Si](C)(C)CC)c1 + [H] (hydrogen atom)    397
C-Si  CC[Si](C)CC(=O)c1cc(C)cc(SC)c1 + [CH3] (methyl radical)        386
C-H   [CH2]c1cc(SC)cc(C(=O)C[Si](C)(C)CC)c1 + [H] (hydrogen atom)    377
C-Si  [CH2]C (ethyl radical) + CSc1cc(C)cc(C(=O)C[Si](C)C)c1         376
C-Si  CC[Si](C)C + [CH2]C(=O)c1cc(C)cc(SC)c1                         372
C-S   CC[Si](C)(C)CC(=O)c1c[c]cc(C)c1 + C[S]                         364
C-C   [CH3] (methyl radical) + [CH2][Si](C)(C)CC(=O)c1cc(C)cc(SC)c1  363
C-C   [CH2][Si](C)(C)CC + CSc1cc(C)cc([C]=O)c1                       359
C-S   CC[Si](C)(C)CC(=O)c1cc(C)cc([S])c1 + [CH3] (methyl radical)    284

CC[Si](C)(C)c1cc[nH]n1:

bond  radicals formed                                     bond dissociation enthalpy (kJ/mol)
C-H   CC[Si](C)(C)c1[c]c[nH]n1 + [H] (hydrogen atom)      501
C-H   CC[Si](C)(C)c1c[c][nH]n1 + [H] (hydrogen atom)      498
C-Si  CC[Si](C)C + [c]1cc[nH]n1                           458
N-H   CC[Si](C)(C)C1=N[N]C=C1 + [H] (hydrogen atom)       448
C-H   [CH2][Si](C)(CC)c1cc[nH]n1 + [H] (hydrogen atom)    423
C-H   [CH2]C[Si](C)(C)c1cc[nH]n1 + [H] (hydrogen atom)    412
C-H   C[CH][Si](C)(C)c1cc[nH]n1 + [H] (hydrogen atom)     407
C-Si  CC[Si](C)c1cc[nH]n1 + [CH3] (methyl radical)        383
C-Si  [CH2]C (ethyl radical) + C[Si](C)c1cc[nH]n1         369
C-C   [CH3] (methyl radical) + [CH2][Si](C)(C)c1cc[nH]n1  363

CC[Si](C)(C)c1ccccc1N=Cc1ccc2ccccc2c1:

bond  radicals formed                                                    bond dissociation enthalpy (kJ/mol)
C-H   CC[Si](C)(C)c1ccccc1N=Cc1[c]cc2ccccc2c1 + [H] (hydrogen atom)      479
C-H   CC[Si](C)(C)c1ccccc1N=Cc1[c]c2ccccc2cc1 + [H] (hydrogen atom)      475
C-H   CC[Si](C)(C)c1ccccc1N=Cc1ccc2[c]cccc2c1 + [H] (hydrogen atom)      473
C-H   CC[Si](C)(C)c1ccccc1N=Cc1ccc2ccc[c]c2c1 + [H] (hydrogen atom)      473
C-H   CC[Si](C)(C)c1ccccc1N=Cc1c[c]c2ccccc2c1 + [H] (hydrogen atom)      473
C-H   CC[Si](C)(C)c1ccccc1N=Cc1ccc2cc[c]cc2c1 + [H] (hydrogen atom)      472
C-H   CC[Si](C)(C)c1ccccc1N=Cc1ccc2c[c]ccc2c1 + [H] (hydrogen atom)      472
C-H   CC[Si](C)(C)c1c[c]ccc1N=Cc1ccc2ccccc2c1 + [H] (hydrogen atom)      471
C-H   CC[Si](C)(C)c1ccc[c]c1N=Cc1ccc2ccccc2c1 + [H] (hydrogen atom)      470
C-H   CC[Si](C)(C)c1cc[c]cc1N=Cc1ccc2ccccc2c1 + [H] (hydrogen atom)      469
C-H   CC[Si](C)(C)c1[c]cccc1N=Cc1ccc2ccccc2c1 + [H] (hydrogen atom)      464
C-C   [CH]=Nc1ccccc1[Si](C)(C)CC + [c]1ccc2ccccc2c1                      458
C-Si  CC[Si](C)C + [c]1ccccc1N=Cc1ccc2ccccc2c1                           444
C-H   [CH2][Si](C)(CC)c1ccccc1N=Cc1ccc2ccccc2c1 + [H] (hydrogen atom)    426
C-H   CC[Si](C)(C)c1ccccc1N=[C]c1ccc2ccccc2c1 + [H] (hydrogen atom)      413
C-H   [CH2]C[Si](C)(C)c1ccccc1N=Cc1ccc2ccccc2c1 + [H] (hydrogen atom)    413
C-H   C[CH][Si](C)(C)c1ccccc1N=Cc1ccc2ccccc2c1 + [H] (hydrogen atom)     405
C-N   CC[Si](C)(C)c1[c]cccc1 + [N]=Cc1ccc2ccccc2c1                       393
C-Si  CC[Si](C)c1ccccc1N=Cc1ccc2ccccc2c1 + [CH3] (methyl radical)        384
C-Si  [CH2]C (ethyl radical) + C[Si](C)c1ccccc1N=Cc1ccc2ccccc2c1         371
C-C   [CH3] (methyl radical) + [CH2][Si](C)(C)c1ccccc1N=Cc1ccc2ccccc2c1  364

CC[Si](C)(C)c1ncn([Si](C)(C)C)c1C(C)(C)C:

bond  radicals formed                                                       bond dissociation enthalpy (kJ/mol)
C-H   CC[Si](C)(C)c1n[c]n([Si](C)(C)C)c1C(C)(C)C + [H] (hydrogen atom)      471
C-Si  CC[Si](C)C + CC(C)(C)c1[c]ncn1[Si](C)(C)C                             434
C-H   [CH2][Si](C)(CC)c1ncn([Si](C)(C)C)c1C(C)(C)C + [H] (hydrogen atom)    421
C-H   [CH2][Si](C)(C)n1cnc([Si](C)(C)CC)c1C(C)(C)C + [H] (hydrogen atom)    420
C-H   [CH2]C(C)(C)c1c([Si](C)(C)CC)ncn1[Si](C)(C)C + [H] (hydrogen atom)    415
C-H   [CH2]C[Si](C)(C)c1ncn([Si](C)(C)C)c1C(C)(C)C + [H] (hydrogen atom)    412
C-H   C[CH][Si](C)(C)c1ncn([Si](C)(C)C)c1C(C)(C)C + [H] (hydrogen atom)     401
C-C   CC[Si](C)(C)c1[c]n([Si](C)(C)C)cn1 + C[C](C)C (tert-butyl radical)    397
C-Si  CC[Si](C)(C)c1ncn([Si](C)C)c1C(C)(C)C + [CH3] (methyl radical)        378
N-Si  CC[Si](C)(C)C1=C(C(C)(C)C)[N]C=N1 + C[Si](C)C                         377
C-Si  CC[Si](C)c1ncn([Si](C)(C)C)c1C(C)(C)C + [CH3] (methyl radical)        377
C-Si  [CH2]C (ethyl radical) + C[Si](C)c1ncn([Si](C)(C)C)c1C(C)(C)C         362
C-C   [CH3] (methyl radical) + [CH2][Si](C)(C)c1ncn([Si](C)(C)C)c1C(C)(C)C  358
C-C   CC[Si](C)(C)c1ncn([Si](C)(C)C)c1[C](C)C + [CH3] (methyl radical)      302